## Isomers, computed (isolated molecules, 298.15 K, ±0.014 eV)

### C12H12O

isomer: relative enthalpy (eV)
CC#C/C=C(\c1ccco1)C1CC1: 0.037
CC#C/C=C(/c1ccco1)C1CC1: 0.000

### C4H4F3NOS

N#C[C@](O)(CS)C(F)(F)F: 0.703
O=C1N[C@H](S)[C@H]1C(F)(F)F: 0.411
O=C(CC(F)(F)F)/N=C/S: 0.380
NC(=O)C(=S)CC(F)(F)F: 0.000

### C7H5N7O5S

O=C(O)N(/C=N\O)S(=O)(=O)c1nnc2cnncc2n1: 0.126
O=C(O)N(/C=N/O)S(=O)(=O)c1nnc2cnncc2n1: 0.000

### C14H18ClF4N3OS

CS[C@]1(Cl)C[C@@H]1N[C@](F)(c1nc(C(F)(F)F)cnc1O)C(C)(C)C: 0.185
CS[C@]1(Cl)C[C@H]1N[C@](F)(c1nc(C(F)(F)F)cnc1O)C(C)(C)C: 0.089
CS[C@]1(Cl)C[C@@H]1N[C@@](F)(c1nc(C(F)(F)F)cnc1O)C(C)(C)C: 0.033
CS[C@]1(Cl)C[C@H]1N[C@@](F)(c1nc(C(F)(F)F)cnc1O)C(C)(C)C: 0.000